Calculated bond dissociation enthalpy by substituent (gas phase, 298.15 K, ±0.5 kcal/mol)

| substituent | molecule | product | bond dissociation enthalpy (kcal/mol) |
| --- | --- | --- | --- |
| vinyl | C=Cc1cccc(C=C)n1 | C=Cc1[c]ccc(C=C)n1 + [H] | 113.1 |
| bromo | C=Cc1cccc(Br)n1 | C=Cc1cc[c]c(Br)n1 + [H] | 114.8 |
| methoxy | C=Cc1cccc(OC)n1 | C=Cc1cc[c]c(OC)n1 + [H] | 115.0 |
| hydroxy | C=Cc1cccc(O)n1 | C=Cc1cc[c]c(O)n1 + [H] | 115.2 |
| fluoro | C=Cc1cccc(F)n1 | C=Cc1cc[c]c(F)n1 + [H] | 115.4 |
| carbamoyl | C=Cc1cccc(C(N)=O)n1 | C=Cc1cc[c]c(C(N)=O)n1 + [H] | 116.0 |
| carboxy | C=Cc1cccc(C(=O)O)n1 | C=Cc1cc[c]c(C(=O)O)n1 + [H] | 116.3 |
| methylsulfonyl | C=Cc1cccc(S(C)(=O)=O)n1 | C=Cc1cc[c]c(S(C)(=O)=O)n1 + [H] | 116.3 |

| substituent | molecule | product | bond dissociation enthalpy (kcal/mol) |
| --- | --- | --- | --- |
| methylthio | CSc1cc2cccc(Cc3ccccc3)c2[nH]1 | CSc1cc2cc[c]c(Cc3ccccc3)c2[nH]1 + [H] | 112.9 |
| aminomethyl | NCc1cc2cccc(Cc3ccccc3)c2[nH]1 | NCc1cc2cc[c]c(Cc3ccccc3)c2[nH]1 + [H] | 112.9 |
| mercapto | Sc1cc2cccc(Cc3ccccc3)c2[nH]1 | Sc1cc2cc[c]c(Cc3ccccc3)c2[nH]1 + [H] | 112.9 |
| H | c1ccc(Cc2cccc3cc[nH]c23)cc1 | [c]1ccc2cc[nH]c2c1Cc1ccccc1 + [H] | 112.9 |
| ethyl | CCc1cc2cccc(Cc3ccccc3)c2[nH]1 | CCc1cc2cc[c]c(Cc3ccccc3)c2[nH]1 + [H] | 113.0 |
| cyano | N#Cc1cc2cccc(Cc3ccccc3)c2[nH]1 | N#Cc1cc2cc[c]c(Cc3ccccc3)c2[nH]1 + [H] | 113.1 |
| amino | Nc1cc2cccc(Cc3ccccc3)c2[nH]1 | Nc1cc2cc[c]c(Cc3ccccc3)c2[nH]1 + [H] | 113.1 |
| fluoro | Fc1cc2cccc(Cc3ccccc3)c2[nH]1 | Fc1cc2cc[c]c(Cc3ccccc3)c2[nH]1 + [H] | 113.1 |

| substituent | molecule | product | bond dissociation enthalpy (kcal/mol) |
| --- | --- | --- | --- |
| H | CC(=O)CC(O)Cl | C[C]=O + [CH2]C(O)Cl | 85.5 |
| 4-nitrophenyl | O=C(Cc1ccc([N+](=O)[O-])cc1)CC(O)Cl | O=[C]Cc1ccc([N+](=O)[O-])cc1 + [CH2]C(O)Cl | 86.1 |
| methoxymethyl | COCCC(=O)CC(O)Cl | COCC[C]=O + [CH2]C(O)Cl | 86.3 |
| 2-hydroxyethyl | O=C(CCCO)CC(O)Cl | O=[C]CCCO + [CH2]C(O)Cl | 86.4 |
| 4-methoxyphenyl | COc1ccc(CC(=O)CC(O)Cl)cc1 | COc1ccc(C[C]=O)cc1 + [CH2]C(O)Cl | 86.7 |
| cyano | N#CCC(=O)CC(O)Cl | N#CC[C]=O + [CH2]C(O)Cl | 87.0 |